Conformers of O=C(O)Cc1cccc(CC2CCC2)c1, calculated (gas phase, atoms numbered as in the SMILES, hydrogens last, ±0.1 kcal/mol):

conformer	shape	relative energy (kcal/mol)
1	O1-C2-O3-H16 2°; O1-C2-C4-C5 -98°; C2-C4-C5-C6 85°; C8-C9-C10-C11 -84°; C9-C10-C11-C12 -67°	0.00
2	O1-C2-O3-H16 2°; O1-C2-C4-C5 -95°; C2-C4-C5-C6 -99°; C8-C9-C10-C11 -94°; C9-C10-C11-C12 67°	0.10
3	O1-C2-O3-H16 0°; O1-C2-C4-C5 10°; C2-C4-C5-C6 113°; C8-C9-C10-C11 -90°; C9-C10-C11-C12 -174°	0.16
4	O1-C2-O3-H16 2°; O1-C2-C4-C5 -94°; C2-C4-C5-C6 -115°; C8-C9-C10-C11 -103°; C9-C10-C11-C12 67°	0.17
5	O1-C2-O3-H16 0°; O1-C2-C4-C5 -1°; C2-C4-C5-C6 -92°; C8-C9-C10-C11 -84°; C9-C10-C11-C12 -68°	0.58